## Calculated conformers (isolated molecules, atoms numbered as in the SMILES, hydrogens last, ±0.4 kJ/mol)

### N#Cc1ccc(COCB(O)O)cc1

conformer,shape,relative energy (kJ/mol)
1,C5-C6-C7-O8 142°; C6-C7-O8-C9 -69°; C7-O8-C9-B10 -175°; O8-C9-B10-O11 -178°; C9-B10-O11-H21 -180°; hydrogen bond O12-H···O8 2.15 Å,0.0
2,C5-C6-C7-O8 -134°; C6-C7-O8-C9 67°; C7-O8-C9-B10 175°; O8-C9-B10-O11 177°; C9-B10-O11-H21 179°; hydrogen bond O12-H···O8 2.16 Å,0.1
3,C5-C6-C7-O8 -81°; C6-C7-O8-C9 -71°; C7-O8-C9-B10 96°; O8-C9-B10-O11 14°; C9-B10-O11-H21 -4°,10.4
4,C5-C6-C7-O8 -37°; C6-C7-O8-C9 -72°; C7-O8-C9-B10 178°; O8-C9-B10-O11 173°; C9-B10-O11-H21 179°,27.9

### COB(OCCC1CCCCC1)n1nccc1C

conformer,shape,relative energy (kJ/mol)
1,C1-O2-B3-O4 -169°; O2-B3-O4-C5 9°; B3-O4-C5-C6 102°; O4-C5-C6-C7 -65°; C5-C6-C7-C8 169°; C6 on C7 equatorial,0.0
2,C1-O2-B3-O4 0°; O2-B3-O4-C5 -179°; B3-O4-C5-C6 177°; O4-C5-C6-C7 -176°; C5-C6-C7-C8 172°; C6 on C7 equatorial,5.9
3,C1-O2-B3-O4 3°; O2-B3-O4-C5 -169°; B3-O4-C5-C6 -130°; O4-C5-C6-C7 71°; C5-C6-C7-C8 76°; C6 on C7 axial,11.8
4,C1-O2-B3-O4 3°; O2-B3-O4-C5 -167°; B3-O4-C5-C6 67°; O4-C5-C6-C7 54°; C5-C6-C7-C8 -171°,28.1
5,C1-O2-B3-O4 -176°; O2-B3-O4-C5 0°; B3-O4-C5-C6 -171°; O4-C5-C6-C7 64°; C5-C6-C7-C8 -165°,28.5

### CCO[C@H]1OCCC[C@H]1Cc1ccc(C)c(NO)c1O

conformer,shape,relative energy (kJ/mol)
1,C1-C2-O3-C4 175°; C2-O3-C4-O5 66°; C8-C9-C10-C11 -148°; C9-C10-C11-C12 -109°; C14-C16-N17-O18 -68°; O3 on C4 equatorial; C10 on C9 axial,0.0
2,C1-C2-O3-C4 -180°; C2-O3-C4-O5 70°; C8-C9-C10-C11 31°; C9-C10-C11-C12 -94°; C14-C16-N17-O18 124°; O3 on C4 equatorial; C10 on C9 axial; hydrogen bond O20-H···O5 1.79 Å,1.2
3,C1-C2-O3-C4 84°; C2-O3-C4-O5 70°; C8-C9-C10-C11 -58°; C9-C10-C11-C12 106°; C14-C16-N17-O18 69°; O3 on C4 equatorial; C10 on C9 axial,1.8
4,C1-C2-O3-C4 -102°; C2-O3-C4-O5 64°; C8-C9-C10-C11 -66°; C9-C10-C11-C12 -78°; C14-C16-N17-O18 136°; O3 on C4 equatorial; C10 on C9 axial; hydrogen bond O20-H···O18 1.84 Å,6.4
5,C1-C2-O3-C4 -169°; C2-O3-C4-O5 166°; C8-C9-C10-C11 -150°; C9-C10-C11-C12 -109°; C14-C16-N17-O18 -134°; O3 on C4 equatorial; C10 on C9 axial; hydrogen bond O20-H···O18 1.87 Å,13.7

### CCO[C@H]1OCCC[C@@H]1Cc1ccc(C)c(NO)c1O

conformer,shape,relative energy (kJ/mol)
1,C1-C2-O3-C4 177°; C2-O3-C4-O5 62°; C8-C9-C10-C11 64°; C9-C10-C11-C12 77°; C14-C16-N17-O18 -69°; O3 on C4 axial; C10 on C9 axial,0.0
2,C1-C2-O3-C4 174°; C2-O3-C4-O5 61°; C8-C9-C10-C11 66°; C9-C10-C11-C12 78°; C14-C16-N17-O18 133°; O3 on C4 axial; C10 on C9 axial; hydrogen bond O20-H···O18 1.87 Å,6.3
3,C1-C2-O3-C4 174°; C2-O3-C4-O5 65°; C8-C9-C10-C11 56°; C9-C10-C11-C12 -105°; C14-C16-N17-O18 -134°; O3 on C4 equatorial; C10 on C9 equatorial; hydrogen bond O20-H···O18 1.88 Å,9.0
4,C1-C2-O3-C4 179°; C2-O3-C4-O5 68°; C8-C9-C10-C11 59°; C9-C10-C11-C12 -102°; C14-C16-N17-O18 134°; O3 on C4 equatorial; C10 on C9 equatorial; hydrogen bond O20-H···O18 1.88 Å,9.4
5,C1-C2-O3-C4 172°; C2-O3-C4-O5 71°; C8-C9-C10-C11 -51°; C9-C10-C11-C12 91°; C14-C16-N17-O18 132°; O3 on C4 equatorial; C10 on C9 equatorial; hydrogen bond O20-H···O18 1.86 Å,11.6

### OCCCCC(F)(F)F

conformer,shape,relative energy (kJ/mol)
1,H10-O1-C2-C3 -179°; O1-C2-C3-C4 63°; C2-C3-C4-C5 180°; C3-C4-C5-C6 -179°; C4-C5-C6-F7 60°,0.0
2,H10-O1-C2-C3 180°; O1-C2-C3-C4 -180°; C2-C3-C4-C5 180°; C3-C4-C5-C6 -180°; C4-C5-C6-F7 60°,1.4
3,H10-O1-C2-C3 -176°; O1-C2-C3-C4 -54°; C2-C3-C4-C5 -59°; C3-C4-C5-C6 -174°; C4-C5-C6-F7 61°,1.5
4,H10-O1-C2-C3 74°; O1-C2-C3-C4 -65°; C2-C3-C4-C5 -179°; C3-C4-C5-C6 180°; C4-C5-C6-F7 -60°,2.1
5,H10-O1-C2-C3 176°; O1-C2-C3-C4 54°; C2-C3-C4-C5 54°; C3-C4-C5-C6 64°; C4-C5-C6-F7 171°,2.3

### CC(=O)N[C@H]1C[C@H]([N+](=O)[O-])OC1=O

conformer,shape,relative energy (kJ/mol)
1,C1-C2-N4-C5 -171°; C2-N4-C5-C6 -68°; C6-C7-N8-O9 -75°,0.0
2,C1-C2-N4-C5 171°; C2-N4-C5-C6 70°; C6-C7-N8-O9 -81°,0.0
3,C1-C2-N4-C5 173°; C2-N4-C5-C6 69°; C6-C7-N8-O9 96°,0.5
4,C1-C2-N4-C5 170°; C2-N4-C5-C6 72°; C6-C7-N8-O9 96°,0.7